## Bonds broken and formed (computed, isolated molecules, 298.15 K, bond dissociation enthalpies in kcal/mol, from a machine-learned potential, ±0.5 kcal/mol)

O=Cc1ccc(F)nn1 + hydrogen ([H][H]) -> O=Cc1cccnn1 + hydrogen fluoride (F); broken C-F in O=Cc1ccc(F)nn1 125.8, H-H in hydrogen ([H][H]) 104.1; formed C-H in O=Cc1cccnn1 109.4, F-H in hydrogen fluoride (F) 136.3; ΔH 229.9 - 245.7 = -15.8 kcal/mol

O=Cc1cccnn1 + hydrogen chloride (Cl) -> O=Cc1ccc(Cl)nn1 + hydrogen ([H][H]); broken C-H in O=Cc1cccnn1 109.4, Cl-H in hydrogen chloride (Cl) 103.0; formed C-Cl in O=Cc1ccc(Cl)nn1 93.0, H-H in hydrogen ([H][H]) 104.1; ΔH 212.4 - 197.1 = 15.3 kcal/mol